# Conformers, calculated (gas phase, atoms numbered as in the SMILES, hydrogens last, machine-learned potential, ±0.4 kJ/mol)

## C=Cc1cc(CN)on1

{"conformer": "1", "shape": "C1-C2-C3-C4 0°; C4-C5-C6-N7 -114°; C5-C6-N7-H16 57°", "delta_e_kj_per_mol": 0.00}
{"conformer": "2", "shape": "C1-C2-C3-C4 1°; C4-C5-C6-N7 -16°; C5-C6-N7-H16 170°", "delta_e_kj_per_mol": 1.62}
{"conformer": "3", "shape": "C1-C2-C3-C4 0°; C4-C5-C6-N7 -1°; C5-C6-N7-H16 60°", "delta_e_kj_per_mol": 1.64}
{"conformer": "4", "shape": "C1-C2-C3-C4 173°; C4-C5-C6-N7 113°; C5-C6-N7-H16 -57°", "delta_e_kj_per_mol": 6.80}
{"conformer": "5", "shape": "C1-C2-C3-C4 172°; C4-C5-C6-N7 -18°; C5-C6-N7-H16 -70°", "delta_e_kj_per_mol": 8.59}

## O=C[C@H](F)CO

{"conformer": "1", "shape": "O1-C2-C3-F4 154°; C2-C3-C5-O6 -70°; C3-C5-O6-H11 62°; hydrogen bond O6-H···O1 2.14 Å", "delta_e_kj_per_mol": 0.00}
{"conformer": "2", "shape": "O1-C2-C3-F4 -180°; C2-C3-C5-O6 -178°; C3-C5-O6-H11 -61°", "delta_e_kj_per_mol": 1.20}
{"conformer": "3", "shape": "O1-C2-C3-F4 153°; C2-C3-C5-O6 50°; C3-C5-O6-H11 -74°", "delta_e_kj_per_mol": 3.74}
{"conformer": "4", "shape": "O1-C2-C3-F4 -3°; C2-C3-C5-O6 55°; C3-C5-O6-H11 57°", "delta_e_kj_per_mol": 6.55}
{"conformer": "5", "shape": "O1-C2-C3-F4 7°; C2-C3-C5-O6 -175°; C3-C5-O6-H11 -62°", "delta_e_kj_per_mol": 8.47}

## C[C@](C=O)(c1ccccc1)c1cnoc1/C=N/O

{"conformer": "1", "shape": "C1-C2-C3-O4 0°; C1-C2-C5-C6 -89°; C1-C2-C11-C12 -9°; O14-C15-C16-N17 -167°; C16-N17-O18-H30 179°", "delta_e_kj_per_mol": 0.00}
{"conformer": "2", "shape": "C1-C2-C3-O4 0°; C1-C2-C5-C6 -87°; C1-C2-C11-C12 -13°; O14-C15-C16-N17 -5°; C16-N17-O18-H30 -180°", "delta_e_kj_per_mol": 3.57}
{"conformer": "3", "shape": "C1-C2-C3-O4 128°; C1-C2-C5-C6 2°; C1-C2-C11-C12 -85°; O14-C15-C16-N17 1°; C16-N17-O18-H30 180°", "delta_e_kj_per_mol": 5.25}
{"conformer": "4", "shape": "C1-C2-C3-O4 -2°; C1-C2-C5-C6 -175°; C1-C2-C11-C12 101°; O14-C15-C16-N17 2°; C16-N17-O18-H30 -180°", "delta_e_kj_per_mol": 6.83}